A distorted molecule: calculated positions (Å), relaxed positions (Å), forces (eV/Å, ±0.009) and work on the way back, half of force times distance (eV); atoms in the order of the SMILES, hydrogens last

## O=C(CC1CCC1)SCCc1ccccc1

atom x y z x0 y0 z0 Fx Fy Fz work
O1 -1.405 0.370 1.213 -1.405 0.370 1.213 0.014 0.021 0.002 0.000
C2 -0.546 -0.164 1.875 -0.546 -0.164 1.875 -0.013 -0.020 0.041 0.000
C3 -0.035 0.398 3.180 -0.035 0.398 3.180 -0.088 -0.171 -0.227 0.000
C4 0.598 1.757 2.945 0.598 1.757 2.945 -0.670 -2.335 -2.446 0.000
C5 1.521 2.217 3.920 1.361 2.433 4.105 -5.179 6.778 7.619 1.851
C6 2.371 2.960 3.063 2.371 2.960 3.063 2.778 -0.044 -2.246 0.000
C7 1.896 1.842 2.110 1.896 1.842 2.110 0.420 -0.303 -2.668 0.000
S8 0.270 -1.658 1.385 0.270 -1.658 1.385 -0.002 0.003 -0.004 0.000
C9 -0.512 -1.900 -0.222 -0.512 -1.900 -0.222 0.002 0.016 -0.015 0.000
C10 0.115 -1.036 -1.315 0.115 -1.036 -1.315 -0.013 -0.015 0.005 0.000
C11 -0.596 -1.242 -2.624 -0.596 -1.242 -2.624 -0.010 0.007 -0.005 0.000
C12 -1.770 -0.540 -2.903 -1.770 -0.540 -2.903 0.016 -0.017 -0.004 0.000
C13 -2.460 -0.758 -4.090 -2.460 -0.758 -4.090 -0.002 -0.007 -0.006 0.000
C14 -1.987 -1.687 -5.012 -1.987 -1.687 -5.012 0.002 0.015 0.019 0.000
C15 -0.820 -2.392 -4.743 -0.820 -2.392 -4.743 -0.014 0.012 0.002 0.000
C16 -0.131 -2.170 -3.555 -0.131 -2.170 -3.555 -0.026 0.023 -0.001 0.000
H17 -0.886 0.486 3.858 -0.886 0.486 3.858 -0.002 0.025 0.027 0.000
H18 0.692 -0.285 3.624 0.692 -0.285 3.624 -0.018 0.015 -0.016 0.000
H19 -0.149 2.440 2.537 -0.149 2.440 2.537 0.223 0.230 0.434 0.000
H20 0.825 3.152 4.721 0.825 3.152 4.721 1.611 -2.236 -1.434 0.000
H21 1.822 1.682 4.748 1.822 1.682 4.748 1.171 -1.836 0.960 0.000
H22 3.422 2.983 3.337 3.422 2.983 3.337 0.095 0.030 -0.235 0.000
H23 2.077 3.941 2.693 2.077 3.941 2.693 -0.373 -0.115 0.409 0.000
H24 1.806 2.066 1.049 1.806 2.066 1.049 0.052 -0.062 -0.212 0.000
H25 2.493 0.937 2.235 2.493 0.937 2.235 -0.018 0.020 -0.005 0.000
H26 -1.569 -1.664 -0.107 -1.569 -1.664 -0.107 0.006 -0.006 0.005 0.000
H27 -0.413 -2.959 -0.456 -0.413 -2.959 -0.456 0.002 -0.008 0.006 0.000
H28 0.050 0.008 -1.012 0.050 0.008 -1.012 -0.006 0.011 0.002 0.000
H29 1.171 -1.289 -1.413 1.171 -1.289 -1.413 0.012 -0.004 -0.005 0.000
H30 -2.138 0.181 -2.185 -2.138 0.181 -2.185 -0.002 0.005 0.004 0.000
H31 -3.364 -0.203 -4.296 -3.364 -0.203 -4.296 0.006 -0.008 0.000 0.000
H32 -2.523 -1.856 -5.935 -2.523 -1.856 -5.935 -0.003 -0.001 -0.009 0.000
H33 -0.444 -3.111 -5.457 -0.444 -3.111 -5.457 0.004 -0.005 -0.002 0.000
H34 0.781 -2.715 -3.350 0.781 -2.715 -3.350 0.025 -0.018 0.006 0.000

Sum of the work: 1.851 eV. Energy above the relaxed shape: 2.262 eV